Distorted molecules: computed positions (bohr) and forces (hartree/bohr, ±0.00018); atoms in the order of the SMILES, hydrogens last

**CC(=O)[C@@H](C=O)/C=C/c1ccc(F)cc1**

Energy above the relaxed shape: 0.0183 hartree

26
positions, forces
C -5.227 -5.796 1.993 -0.0032 0.0149 0.0075
C -4.944 -2.876 1.810 0.0725 -0.1513 -0.1411
O -5.669 -1.464 3.190 -0.0635 0.1246 0.1221
C -3.525 -2.114 -0.706 -0.0065 0.0119 0.0069
C -5.523 -0.894 -2.377 0.0045 -0.0020 0.0024
O -6.132 -1.718 -4.409 -0.0013 -0.0001 -0.0011
C -1.538 -0.201 -0.062 -0.0006 -0.0011 -0.0023
C 0.793 -0.265 -1.036 0.0008 0.0008 0.0008
C 2.848 1.517 -0.508 -0.0001 -0.0008 -0.0002
C 5.100 1.296 -1.867 0.0005 0.0005 0.0003
C 7.112 2.937 -1.462 0.0000 -0.0002 -0.0002
C 6.840 4.808 0.336 -0.0004 -0.0001 0.0002
F 8.764 6.405 0.753 0.0002 0.0001 0.0000
C 4.644 5.087 1.735 0.0001 0.0000 -0.0002
C 2.658 3.434 1.305 0.0001 0.0001 -0.0001
H -6.242 -6.537 0.359 -0.0002 0.0035 -0.0001
H -6.258 -6.205 3.716 -0.0009 -0.0041 0.0010
H -3.383 -6.717 2.027 0.0003 0.0035 0.0005
H -2.738 -3.706 -1.745 -0.0018 -0.0022 0.0039
H -6.394 0.824 -1.581 -0.0009 0.0007 -0.0003
H -2.119 1.261 1.248 0.0005 0.0008 0.0001
H 1.254 -1.766 -2.357 -0.0001 0.0000 -0.0002
H 5.282 -0.180 -3.270 -0.0002 0.0000 0.0000
H 8.856 2.776 -2.507 0.0000 0.0001 0.0000
H 4.518 6.569 3.131 0.0000 0.0002 0.0002
H 0.950 3.638 2.404 0.0001 0.0000 0.0001

Bond to hydrogen, length, relaxed length, force on H away from its neighbour:
C1–H16 2.061 2.061 -0.0011
C1–H17 2.049 2.049 0.0021
C1–H18 2.061 2.061 -0.0013
C4–H19 2.058 2.058 -0.0010
C5–H20 2.084 2.084 0.0008
C7–H21 2.047 2.047 0.0005
C8–H22 2.052 2.052 0.0001
C10–H23 2.045 2.045 0.0000
C11–H24 2.039 2.039 0.0000
C14–H25 2.040 2.040 0.0003
C15–H26 2.041 2.041 0.0000

**COC(CCC(C)=O)(OC)C(F)(F)F**

Energy above the relaxed shape: 0.0325 hartree

27
positions, forces
C 1.519 -1.087 -5.292 0.0016 -0.0015 -0.0013
O 2.243 -2.316 -3.014 -0.0014 0.0019 -0.0076
C 0.851 -1.640 -0.876 0.0088 -0.0266 0.0070
C 0.883 1.196 -0.389 0.0038 -0.0043 0.0057
C -0.362 2.032 2.057 0.0004 0.0004 0.0008
C -0.683 4.871 2.174 0.0001 -0.0010 -0.0008
C -1.950 5.898 4.508 0.0002 -0.0004 0.0007
O 0.026 6.243 0.482 -0.0001 0.0004 0.0001
O -1.691 -2.326 -1.051 -0.0025 0.0001 -0.0025
C -2.214 -4.910 -1.604 0.0004 0.0031 0.0001
C 2.264 -3.400 1.184 -0.0566 0.2322 0.0555
F 4.363 -1.994 1.911 -0.0025 -0.0251 -0.0079
F 2.738 -5.485 0.612 0.0403 -0.1566 -0.0358
F 0.750 -3.223 3.333 0.0095 -0.0209 -0.0122
H -0.526 -1.110 -5.527 -0.0004 0.0001 0.0000
H 2.395 -2.159 -6.806 -0.0002 0.0006 -0.0003
H 2.202 0.853 -5.349 0.0000 0.0000 0.0001
H -0.121 2.075 -1.954 -0.0003 -0.0011 -0.0004
H 2.829 1.857 -0.472 -0.0003 -0.0003 0.0001
H -2.220 1.159 2.270 0.0002 0.0000 0.0000
H 0.726 1.459 3.715 -0.0002 -0.0005 -0.0010
H -0.974 5.244 6.201 -0.0002 0.0000 -0.0005
H -3.884 5.191 4.610 0.0002 0.0001 0.0000
H -1.961 7.946 4.449 -0.0002 0.0005 0.0000
H -4.170 -4.964 -2.216 0.0002 -0.0007 0.0001
H -0.991 -5.607 -3.103 -0.0001 -0.0002 -0.0009
H -1.986 -6.087 0.069 -0.0006 -0.0001 0.0008

Bond to hydrogen, length, relaxed length, force on H away from its neighbour:
C1–H15 2.059 2.059 0.0004
C1–H16 2.052 2.052 -0.0002
C1–H17 2.058 2.058 0.0000
C4–H18 2.057 2.057 0.0000
C4–H19 2.057 2.057 -0.0004
C5–H20 2.064 2.064 -0.0002
C5–H21 2.064 2.064 -0.0008
C7–H22 2.061 2.061 -0.0005
C7–H23 2.062 2.062 -0.0002
C7–H24 2.049 2.049 0.0005
C10–H25 2.050 2.050 -0.0002
C10–H26 2.056 2.056 0.0007
C10–H27 2.058 2.058 0.0006

**COCOC(=S)C[Si](C)(C)C**

Energy above the relaxed shape: 0.3008 hartree

27
positions, forces
C -2.238 -6.618 0.543 -0.0053 -0.0010 -0.0189
O -0.273 -6.841 -1.129 0.0568 -0.0499 -0.0086
C 1.752 -5.354 -0.497 0.0003 0.0403 -0.0191
O 1.091 -3.089 -1.933 0.0313 0.0586 0.0150
C 2.938 -0.688 -1.551 0.0282 -0.2266 0.0810
S 5.304 -1.624 0.255 0.0055 0.0372 -0.0142
C 1.700 1.272 -2.279 -0.0583 0.1466 -0.1342
Si -0.424 3.180 0.055 0.1114 0.0580 -0.0323
C -1.373 5.814 -1.947 -0.2133 -0.1314 0.0664
C 1.761 4.926 2.394 -0.1347 -0.2259 0.0496
C -2.426 0.939 1.157 -0.1284 -0.0094 0.0857
H -3.441 -8.162 0.280 -0.0219 -0.0230 -0.0087
H -3.025 -4.966 -0.158 -0.0368 0.0371 0.0108
H -1.758 -6.645 2.458 0.0144 0.0084 0.0314
H 3.681 -5.740 -1.253 -0.0197 -0.0232 0.0090
H 1.830 -4.963 1.588 0.0014 -0.0024 -0.0173
H 3.154 2.486 -3.281 -0.0098 0.0071 0.0241
H 0.582 0.939 -4.300 0.0126 -0.0036 0.0573
H -3.018 6.886 -0.546 0.0414 -0.0263 -0.0352
H -2.891 4.843 -3.513 0.0410 0.0294 0.0355
H -0.575 7.172 -2.700 0.0956 0.1249 -0.0726
H 0.817 5.722 3.779 -0.0393 0.0500 0.0664
H 3.007 3.153 3.433 -0.0417 0.0344 -0.0159
H 3.208 5.512 1.804 0.1999 0.1160 -0.1008
H -2.038 -0.488 2.536 0.0253 -0.0118 -0.0002
H -3.802 2.125 2.825 0.0326 -0.0202 -0.0462
H -3.989 0.117 0.059 0.0117 0.0066 -0.0081

Bond to hydrogen, length, relaxed length, force on H away from its neighbour:
C1–H12 1.975 2.051 0.0325
C1–H13 1.960 2.059 0.0422
C1–H14 1.974 2.065 0.0338
C3–H15 2.108 2.052 -0.0170
C3–H16 2.123 2.066 -0.0174
C7–H17 2.143 2.058 -0.0139
C7–H18 2.334 2.063 -0.0551
C9–H19 2.412 2.061 -0.0604
C9–H20 2.387 2.060 -0.0613
C9–H21 1.746 2.062 0.1722
C10–H22 1.856 2.061 0.0910
C10–H23 2.403 2.060 -0.0539
C10–H24 1.669 2.063 0.2497
C11–H25 2.022 2.062 0.0130
C11–H26 2.466 2.063 -0.0592
C11–H27 2.079 2.062 -0.0071